Calculated positions (Å), relaxed molecules. Atoms in the order of the SMILES, hydrogens last

COC(CF)(CCO)OC

atom	x (Å)	y (Å)	z (Å)
C1	1.447	-1.576	-1.259
O2	1.448	-0.233	-0.801
C3	0.267	0.195	-0.163
C4	0.582	1.666	0.106
F5	-0.269	2.184	1.065
C6	-0.967	-0.014	-1.034
C7	-2.260	0.576	-0.486
O8	-2.726	-0.093	0.668
O9	0.033	-0.521	1.028
C10	1.056	-0.420	2.012
H11	2.487	-1.831	-1.446
H12	1.038	-2.248	-0.504
H13	0.882	-1.683	-2.186
H14	1.605	1.758	0.467
H15	0.468	2.244	-0.809
H16	-0.752	0.431	-2.008
H17	-1.115	-1.085	-1.172
H18	-2.143	1.645	-0.293
H19	-3.038	0.460	-1.240
H20	-1.961	-0.225	1.238
H21	1.058	0.567	2.475
H22	0.827	-1.168	2.763
H23	2.033	-0.627	1.578

CC(C)(C)/C=C\P(=O)(O)O

C5=C6 Z: C2 and P7 on the same side

atom	x (Å)	y (Å)	z (Å)
C1	0.943	-1.204	0.538
C2	-0.434	-0.616	0.846
C3	-1.491	-1.250	-0.065
C4	-0.777	-0.924	2.307
C5	-0.474	0.888	0.679
C6	0.012	1.684	-0.284
P7	0.847	1.256	-1.790
O8	0.486	0.017	-2.478
O9	0.607	2.544	-2.703
O10	2.369	1.396	-1.370
H11	1.720	-0.704	1.115
H12	0.947	-2.262	0.806
H13	1.185	-1.133	-0.520
H14	-1.250	-1.072	-1.111
H15	-2.481	-0.843	0.145
H16	-1.524	-2.326	0.109
H17	-1.758	-0.528	2.571
H18	-0.791	-2.002	2.469
H19	-0.038	-0.488	2.980
H20	-1.003	1.406	1.475
H21	-0.148	2.750	-0.178
H22	0.088	2.300	-3.475
H23	2.966	1.108	-2.067